# Enthalpies of homolysis (computed, isolated molecules, 298.15 K, ±0.4 kcal/mol)

## Oc1ccncc1S

bond: radicals formed, enthalpy of homolysis (kcal/mol)
C-O: [OH] + Sc1[c]ccnc1, 115.8
C-H: Oc1[c]cncc1S + [H], 115.1
C-H: Oc1ccn[c]c1S + [H], 107.9
C-H: Oc1c[c]ncc1S + [H], 107.9
C-S: Oc1[c]cncc1 + [SH], 91.3
O-H: [O]c1ccncc1S + [H], 88.7
S-H: Oc1ccncc1[S] + [H], 77.0

## C=CCCCCBr

C-H: [CH]=CCCCCBr + [H], 111.0
C-H: C=[C]CCCCBr + [H], 107.7
C-C: [CH]=C + [CH2]CCCBr, 100.4
C-H: C=CC[CH]CCBr + [H], 99.5
C-H: C=CCCC[CH]Br + [H], 98.5
C-H: C=CCC[CH]CBr + [H], 96.1
C-C: [CH2]CCC=C + [CH2]Br, 90.2
C-C: [CH2]CC=C + [CH2]CBr, 87.7
C-H: C=C[CH]CCCBr + [H], 85.4
C-C: [CH2]C=C + [CH2]CCBr, 75.1
C-Br: [CH2]CCCC=C + [Br], 71.7

## COC=CCF

C-H: COC=[C]CF + [H], 111.6
C-H: CO[C]=CCF + [H], 110.1
C-C: [CH]=COC + [CH2]F, 103.9
C-O: C[O] + [CH]=CCF, 102.1
C-H: [CH2]OC=CCF + [H], 98.8
C-F: [CH2]C=COC + [F], 97.9
C-H: COC=C[CH]F + [H], 86.3
C-O: [CH3] + [O]C=CCF, 63.2

## C=CN1CCOC(O)C1

C-H: [CH]=CN1CCOC(O)C1 + [H], 112.4
C-H: C=[C]N1CCOC(O)C1 + [H], 107.6
O-H: C=CN1CCOC([O])C1 + [H], 106.6
C-O: C=CN1C[CH]OCC1 + [OH], 99.4
C-H: C=CN1C[CH]OC(O)C1 + [H], 97.3
C-N: [CH]=C + OC1C[N]CCO1, 96.9
C-H: C=CN1CCO[C](O)C1 + [H], 94.8
C-H: C=CN1[CH]COC(O)C1 + [H], 92.3
C-H: C=CN1[CH]C(O)OCC1 + [H], 91.5

## N#CNC(=O)NCF

C-N: [C]#N + [NH]C(=O)NCF, 117.2
N-H: N#CNC(=O)[N]CF + [H], 110.1
C-F: [CH2]NC(=O)NC#N + [F], 109.7
N-H: N#C[N]C(=O)NCF + [H], 102.1
C-N: N#CNC([NH])=O + [CH2]F, 101.8
C-N: N#CN[C]=O + [NH]CF, 100.3
C-H: N#CNC(=O)N[CH]F + [H], 100.2
C-N: N#C[NH] + O=[C]NCF, 85.1

## O=[N+]([O-])C1CCN1

C-H: O=[N+]([O-])C1[CH]CN1 + [H], 102.6
N-H: O=[N+]([O-])C1CC[N]1 + [H], 100.8
C-H: O=[N+]([O-])C1C[CH]N1 + [H], 97.9
C-H: O=[N+]([O-])[C]1CCN1 + [H], 87.2
C-N: O=[N+][O-] + [CH]1CCN1, 62.3